Bonds broken and formed (computed, gas phase, 298.15 K, bond dissociation enthalpies in kcal/mol, ±0.5 kcal/mol)

CC(=O)OC1CCOC1 + O (water) → CC(=O)OC1COC(O)C1 + [H][H] (hydrogen)
Broken: C-H in CC(=O)OC1CCOC1 94.1, O-H in O (water) 118.6
Formed: C-O in CC(=O)OC1COC(O)C1 98.8, H-H in [H][H] (hydrogen) 104.1
ΔH = 212.7 - 202.9 = 9.8 kcal/mol

CC(=O)OC1COC(Br)C1 + N (ammonia) → CC(=O)ON + BrC1CCCO1
Broken: O-C in CC(=O)OC1COC(Br)C1 87.9, N-H in N (ammonia) 107.2
Formed: O-N in CC(=O)ON 57.0, C-H in BrC1CCCO1 98.7
ΔH = 195.1 - 155.7 = 39.4 kcal/mol

CC(=O)OC1COC(C#N)C1 + O (water) → CC(=O)O (acetic acid) + N#CC1CC(O)CO1
Broken: C-O in CC(=O)OC1COC(C#N)C1 101.4, O-H in O (water) 118.6
Formed: C-O in CC(=O)O (acetic acid) 109.3, O-H in N#CC1CC(O)CO1 106.8
ΔH = 220.0 - 216.1 = 3.9 kcal/mol

CC(=O)OC1COC(C(=O)O)C1 + [H][H] (hydrogen) → CC(=O)O (acetic acid) + O=C(O)C1CCCO1
Broken: O-C in CC(=O)OC1COC(C(=O)O)C1 88.7, H-H in [H][H] (hydrogen) 104.1
Formed: O-H in CC(=O)O (acetic acid) 109.3, C-H in O=C(O)C1CCCO1 99.3
ΔH = 192.8 - 208.6 = -15.8 kcal/mol